Bonds broken and formed (calculated, isolated molecules, 298.15 K, bond dissociation enthalpies in kJ/mol, ±2 kJ/mol)

C=Cc1cccnc1S + chloromethane, CCl → methanethiol, CS + C=Cc1cccnc1Cl; broken S-C in C=Cc1cccnc1S 350.3, C-Cl in chloromethane, CCl 349.7; formed S-C in methanethiol, CS 311.1, C-Cl in C=Cc1cccnc1Cl 381.9; ΔH 700.0 - 693.0 = 7.0 kJ/mol

C=CC(OC(=O)Cc1ccncc1)[N+](=O)[O-] + chlorine, ClCl → C=CC(Cl)(OC(=O)Cc1ccncc1)[N+](=O)[O-] + hydrogen chloride, Cl; broken C-H in C=CC(OC(=O)Cc1ccncc1)[N+](=O)[O-] 357.9, Cl-Cl in chlorine, ClCl 242.0; formed C-Cl in C=CC(Cl)(OC(=O)Cc1ccncc1)[N+](=O)[O-] 261.2, H-Cl in hydrogen chloride, Cl 431.1; ΔH 599.9 - 692.3 = -92.4 kJ/mol